## Bond dissociation enthalpy by substituent, computed (gas phase, 298.15 K, ±3 kJ/mol)

substituent	molecule	product	bond dissociation enthalpy (kJ/mol)
ethyl	CCc1cccc(NC(=O)CC(=O)O)c1	CCc1cccc(NC(=O)[CH]C(=O)O)c1 + [H]	386
carbamoyl	NC(=O)c1cccc(NC(=O)CC(=O)O)c1	NC(=O)c1cccc(NC(=O)[CH]C(=O)O)c1 + [H]	386
fluoro	O=C(O)CC(=O)Nc1cccc(F)c1	O=C(O)[CH]C(=O)Nc1cccc(F)c1 + [H]	387
acetyl	CC(=O)c1cccc(NC(=O)CC(=O)O)c1	CC(=O)c1cccc(NC(=O)[CH]C(=O)O)c1 + [H]	386
aminomethyl	NCc1cccc(NC(=O)CC(=O)O)c1	NCc1cccc(NC(=O)[CH]C(=O)O)c1 + [H]	386
vinyl	C=Cc1cccc(NC(=O)CC(=O)O)c1	C=Cc1cccc(NC(=O)[CH]C(=O)O)c1 + [H]	386
carboxy	O=C(O)CC(=O)Nc1cccc(C(=O)O)c1	O=C(O)[CH]C(=O)Nc1cccc(C(=O)O)c1 + [H]	387
methoxycarbonyl	COC(=O)c1cccc(NC(=O)CC(=O)O)c1	COC(=O)c1cccc(NC(=O)[CH]C(=O)O)c1 + [H]	391
acetoxy	CC(=O)Oc1cccc(NC(=O)CC(=O)O)c1	CC(=O)Oc1cccc(NC(=O)[CH]C(=O)O)c1 + [H]	386
trifluoromethyl	O=C(O)CC(=O)Nc1cccc(C(F)(F)F)c1	O=C(O)[CH]C(=O)Nc1cccc(C(F)(F)F)c1 + [H]	387
methylsulfonyl	CS(=O)(=O)c1cccc(NC(=O)CC(=O)O)c1	CS(=O)(=O)c1cccc(NC(=O)[CH]C(=O)O)c1 + [H]	387
hydroxymethyl	O=C(O)CC(=O)Nc1cccc(CO)c1	O=C(O)[CH]C(=O)Nc1cccc(CO)c1 + [H]	386
acetamido	CC(=O)Nc1cccc(NC(=O)CC(=O)O)c1	CC(=O)Nc1cccc(NC(=O)[CH]C(=O)O)c1 + [H]	386
H	O=C(O)CC(=O)Nc1ccccc1	O=C(O)[CH]C(=O)Nc1ccccc1 + [H]	386
methyl	Cc1cccc(NC(=O)CC(=O)O)c1	Cc1cccc(NC(=O)[CH]C(=O)O)c1 + [H]	385
mercapto	O=C(O)CC(=O)Nc1cccc(S)c1	O=C(O)[CH]C(=O)Nc1cccc(S)c1 + [H]	386
tert-butyl	CC(C)(C)c1cccc(NC(=O)CC(=O)O)c1	CC(C)(C)c1cccc(NC(=O)[CH]C(=O)O)c1 + [H]	386
ethynyl	C#Cc1cccc(NC(=O)CC(=O)O)c1	C#Cc1cccc(NC(=O)[CH]C(=O)O)c1 + [H]	386
bromo	O=C(O)CC(=O)Nc1cccc(Br)c1	O=C(O)[CH]C(=O)Nc1cccc(Br)c1 + [H]	387
nitro	O=C(O)CC(=O)Nc1cccc([N+](=O)[O-])c1	O=C(O)[CH]C(=O)Nc1cccc([N+](=O)[O-])c1 + [H]	390
hydroxy	O=C(O)CC(=O)Nc1cccc(O)c1	O=C(O)[CH]C(=O)Nc1cccc(O)c1 + [H]	390
chloro	O=C(O)CC(=O)Nc1cccc(Cl)c1	O=C(O)[CH]C(=O)Nc1cccc(Cl)c1 + [H]	387
methylthio	CSc1cccc(NC(=O)CC(=O)O)c1	CSc1cccc(NC(=O)[CH]C(=O)O)c1 + [H]	386
dimethylamino	CN(C)c1cccc(NC(=O)CC(=O)O)c1	CN(C)c1cccc(NC(=O)[CH]C(=O)O)c1 + [H]	385
cyano	N#Cc1cccc(NC(=O)CC(=O)O)c1	N#Cc1cccc(NC(=O)[CH]C(=O)O)c1 + [H]	387
cyclopropyl	O=C(O)CC(=O)Nc1cccc(C2CC2)c1	O=C(O)[CH]C(=O)Nc1cccc(C2CC2)c1 + [H]	385
methoxy	COc1cccc(NC(=O)CC(=O)O)c1	COc1cccc(NC(=O)[CH]C(=O)O)c1 + [H]	385
amino	Nc1cccc(NC(=O)CC(=O)O)c1	Nc1cccc(NC(=O)[CH]C(=O)O)c1 + [H]	385
formyl	O=Cc1cccc(NC(=O)CC(=O)O)c1	O=Cc1cccc(NC(=O)[CH]C(=O)O)c1 + [H]	387
isopropyl	CC(C)c1cccc(NC(=O)CC(=O)O)c1	CC(C)c1cccc(NC(=O)[CH]C(=O)O)c1 + [H]	385